Isomers of C13H16, calculated (gas phase, 298.15 K, ±0.01 eV):

| isomer | relative enthalpy (eV) |
| --- | --- |
| C=C(/C=C/Cc1ccccc1)CC | 0.000 |
| C=C(/C=C\Cc1ccccc1)CC | 0.128 |